Vibrations, computed (gas phase, harmonic)

**C[C@H](Cc1ccnc(CNB(O)O)n1)[C@H](N)[C@H]1C[C@@H](F)OCCS1, C14H24BFN4O3S**

Frequencies (harmonic, cm-1): 7, 19, 27, 36, 45, 54, 74, 85, 99, 121, 143, 157, 167, 174, 184, 211, 216, 236, 240, 260, 264, 276, 284, 299, 351, 358, 365, 404, 427, 436, 438, 442, 487, 498, 505, 526, 536, 548, 565, 618, 642, 658, 660, 678, 692, 751, 764, 807, 822, 846, 856, 880, 884, 892, 909, 933, 954, 960, 973, 988, 998, 1011, 1012, 1020, 1030, 1042, 1051, 1067, 1079, 1087, 1092, 1116, 1123, 1176, 1195, 1198, 1199, 1216, 1231, 1242, 1246, 1260, 1270, 1278, 1286, 1293, 1300, 1308, 1324, 1340, 1346, 1364, 1373, 1377, 1386, 1397, 1410, 1411, 1415, 1429, 1435, 1454, 1460, 1482, 1485, 1496, 1505, 1511, 1514, 1520, 1561, 1610, 1630, 1664, 2972, 3016, 3030, 3044, 3048, 3049, 3054, 3056, 3069, 3086, 3100, 3102, 3104, 3108, 3111, 3119, 3123, 3177, 3210, 3494, 3583, 3623, 3913, 3919
Zero-point energy: 1048 kJ/mol
Entropy at 298.15 K (vibrations below 60 cm^-1 counted as 60): 696.8 J/(mol K)
Rotational constants (GHz): 0.258, 0.151, 0.109

**C[C@H](Cc1ccnc(CNB(O)O)n1)[C@H](N)[C@@H]1C[C@H](F)OCCS1, C14H24BFN4O3S**

Frequencies (harmonic, cm-1): 26, 33, 41, 48, 55, 89, 92, 107, 122, 130, 161, 169, 177, 183, 213, 225, 252, 253, 268, 284, 296, 322, 325, 336, 356, 375, 414, 418, 441, 445, 461, 475, 513, 527, 538, 567, 583, 590, 601, 627, 644, 670, 678, 685, 704, 753, 774, 805, 825, 846, 857, 860, 893, 914, 945, 967, 971, 994, 995, 1007, 1013, 1019, 1034, 1041, 1043, 1049, 1073, 1093, 1111, 1120, 1126, 1138, 1161, 1172, 1177, 1198, 1203, 1218, 1222, 1229, 1232, 1240, 1277, 1284, 1291, 1298, 1318, 1325, 1339, 1343, 1347, 1366, 1372, 1387, 1395, 1399, 1414, 1420, 1422, 1428, 1437, 1451, 1459, 1482, 1492, 1494, 1498, 1499, 1501, 1510, 1548, 1606, 1613, 1625, 3002, 3012, 3013, 3026, 3035, 3042, 3043, 3044, 3053, 3058, 3093, 3106, 3106, 3115, 3118, 3122, 3128, 3174, 3207, 3468, 3520, 3562, 3634, 3884
Zero-point energy: 1053 kJ/mol
Entropy at 298.15 K (vibrations below 60 cm^-1 counted as 60): 669.6 J/(mol K)
Rotational constants (GHz): 0.304, 0.157, 0.129